## Geometry, computed (isolated molecules, Å, at the energy minimum)

11
C2H4FNO2S
O 0.724 -0.434 -1.979
H 1.335 -1.104 -2.307
H -0.073 2.350 -0.517
H -1.565 0.266 1.598
O 1.044 -1.679 -0.136
C -0.554 -0.024 1.332
C 0.520 -0.748 -0.693
H -0.313 -1.038 1.629
N -0.387 0.102 -0.080
S -1.038 1.473 -0.840
F 0.308 0.834 1.993

Structure: O=C(O)N(S)CF